Computed reaction enthalpies from bond strengths (isolated molecules, 298.15 K, bond dissociation enthalpies in kcal/mol, ±0.5 kcal/mol):

methoxycarbonylcyclopentane, COC(=O)C1CCCC1 + hydrogen peroxide, OO -> water, O + COC(=O)C1CCC(O)C1
Broken: H-C in methoxycarbonylcyclopentane, COC(=O)C1CCCC1 96.6, O-O in hydrogen peroxide, OO 50.1
Formed: H-O in water, O 118.6, C-O in COC(=O)C1CCC(O)C1 95.4
ΔH = 146.7 - 214.0 = -67.3 kcal/mol

COC1CCC(C#N)C1 + hydrogen, [H][H] -> hydrogen cyanide, C#N + methoxycyclopentane, COC1CCCC1
Broken: C-C in COC1CCC(C#N)C1 118.5, H-H in hydrogen, [H][H] 104.1
Formed: C-H in hydrogen cyanide, C#N 126.3, C-H in methoxycyclopentane, COC1CCCC1 96.1
ΔH = 222.6 - 222.4 = 0.2 kcal/mol